Bond strengths, computed (isolated molecules, 298.15 K, some bonds left out, ±1.8 kJ/mol)

**CC(O)(O)C#N**

| bond | radicals formed | bond dissociation enthalpy (kJ/mol) |
| --- | --- | --- |
| C-C | methyl radical, [CH3] + N#C[C](O)O | 347.9 |
| C-O | C[C](O)C#N + hydroxyl radical, [OH] | 364.8 |
| C-C | C[C](O)O + [C]#N | 465.4 |
| C-H | [CH2]C(O)(O)C#N + hydrogen atom, [H] | 436.1 |
| O-H | CC([O])(O)C#N + hydrogen atom, [H] | 459.2 |

**CC(O)(O)C(=O)O**

| bond | radicals formed | bond dissociation enthalpy (kJ/mol) |
| --- | --- | --- |
| C-C | methyl radical, [CH3] + O=C(O)[C](O)O | 331.2 |
| C-O | C[C](O)C(=O)O + hydroxyl radical, [OH] | 349.1 |
| C-C | C[C](O)O + O=[C]O | 363.4 |
| C-O | CC(O)(O)[C]=O + hydroxyl radical, [OH] | 457.6 |
| C-H | [CH2]C(O)(O)C(=O)O + hydrogen atom, [H] | 432.3 |
| O-H | CC([O])(O)C(=O)O + hydrogen atom, [H] | 450.5 |

**CC(O)(O)C(F)F**

| bond | radicals formed | bond dissociation enthalpy (kJ/mol) |
| --- | --- | --- |
| C-C | methyl radical, [CH3] + O[C](O)C(F)F | 377.2 |
| C-O | C[C](O)C(F)F + hydroxyl radical, [OH] | 410.9 |
| C-C | C[C](O)O + F[CH]F | 383.4 |
| C-F | CC(O)(O)[CH]F + fluorine atom, [F] | 508.3 |
| C-H | [CH2]C(O)(O)C(F)F + hydrogen atom, [H] | 435.1 |
| O-H | CC([O])(O)C(F)F + hydrogen atom, [H] | 455.9 |
| C-H | CC(O)(O)[C](F)F + hydrogen atom, [H] | 432.4 |

**CC(O)(O)C(N)=O**

| bond | radicals formed | bond dissociation enthalpy (kJ/mol) |
| --- | --- | --- |
| C-C | methyl radical, [CH3] + NC(=O)[C](O)O | 332.0 |
| C-O | C[C](O)C(N)=O + hydroxyl radical, [OH] | 370.7 |
| C-C | C[C](O)O + N[C]=O | 359.8 |
| C-N | CC(O)(O)[C]=O + amino radical, [NH2] | 432.0 |
| C-H | [CH2]C(O)(O)C(N)=O + hydrogen atom, [H] | 434.0 |
| O-H | CC([O])(O)C(N)=O + hydrogen atom, [H] | 444.1 |
| N-H | CC(O)(O)C([NH])=O + hydrogen atom, [H] | 482.9 |

**CC(O)(O)C=O**

| bond | radicals formed | bond dissociation enthalpy (kJ/mol) |
| --- | --- | --- |
| C-C | methyl radical, [CH3] + O=C[C](O)O | 292.3 |
| C-O | C[C](O)C=O + hydroxyl radical, [OH] | 332.1 |
| C-C | C[C](O)O + formyl radical, [CH]=O | 335.3 |
| C-H | [CH2]C(O)(O)C=O + hydrogen atom, [H] | 433.2 |
| O-H | CC([O])(O)C=O + hydrogen atom, [H] | 435.1 |
| C-H | CC(O)(O)[C]=O + hydrogen atom, [H] | 384.2 |

**CC(O)(O)CCO**

| bond | radicals formed | bond dissociation enthalpy (kJ/mol) |
| --- | --- | --- |
| C-C | methyl radical, [CH3] + OCC[C](O)O | 369.0 |
| C-O | C[C](O)CCO + hydroxyl radical, [OH] | 417.7 |
| C-C | C[C](O)O + [CH2]CO | 381.6 |
| C-C | [CH2]C(C)(O)O + [CH2]O | 378.3 |
| C-O | [CH2]CC(C)(O)O + hydroxyl radical, [OH] | 401.3 |
| C-H | [CH2]C(O)(O)CCO + hydrogen atom, [H] | 432.5 |
| O-H | CC([O])(O)CCO + hydrogen atom, [H] | 451.3 |
| C-H | CC(O)(O)[CH]CO + hydrogen atom, [H] | 428.4 |
| C-H | CC(O)(O)C[CH]O + hydrogen atom, [H] | 387.5 |
| O-H | CC(O)(O)CC[O] + hydrogen atom, [H] | 441.0 |